# Computed geometry (gas phase, Å, at the energy minimum)

## CC[C@@H](OC)C(C)(C)c1nc2c(C(N)=O)nncc2s1, C13H18N4O2S

38
CC[C@@H](OC)C(C)(C)c1nc2c(C(N)=O)nncc2s1
H 0.0807 2.5786 -3.0672
C 2.0557 0.8215 -0.9414
H 1.5653 -1.7953 -2.8779
N -0.8175 -1.6611 4.7130
S 0.7419 -2.4542 1.0850
C -0.0720 -1.8322 2.4639
H -2.9814 0.9809 4.8725
O 0.8523 0.6521 -2.9992
H -1.7965 -0.5925 -1.7150
H 2.2851 -1.9222 -1.2716
C 2.3282 2.3162 -1.0229
N -3.0803 1.5144 4.0268
C 1.3531 -2.0000 -1.8303
N -0.7194 -0.3277 0.7919
H 2.0429 0.5043 0.1043
H -3.5568 2.3965 4.0179
H -1.0977 1.2835 -3.3576
H 0.4282 -3.1612 4.1127
H 2.3522 2.6455 -2.0608
H 1.5532 2.8789 -0.5016
O -2.2282 1.8672 1.9506
C -0.7942 -0.6874 2.1153
H 2.8551 0.2715 -1.4403
C -1.5064 -0.0654 3.1581
H 0.9874 -3.0247 -1.7511
C 0.0418 -1.1484 0.1392
C -1.0283 -1.2843 -2.0571
C 0.7341 0.4517 -1.5969
C 0.2989 -1.0132 -1.3385
N -1.5059 -0.5597 4.3897
C -0.0631 1.5949 -3.5200
H -1.3661 -2.3013 -1.8562
H -0.0566 1.0930 -1.1955
C -0.1097 -2.2837 3.7828
H -0.8881 -1.1712 -3.1306
H 3.2866 2.5655 -0.5707
H 0.1255 1.6624 -4.5883
C -2.2999 1.2069 2.9672

Rotational constants (GHz): 0.494, 0.211, 0.173

## C=CCC(=O)CCC(=O)C=C, C9H12O2

23
C=CCC(=O)CCC(=O)C=C
H -0.1439 1.8443 -1.4746
C -0.2989 3.2496 0.9841
C 0.0970 -0.1874 -0.7687
H -0.7238 -2.0020 1.2456
C 0.3340 4.1629 0.2442
H 0.9545 -3.5787 -0.8091
C -0.3697 1.8101 0.6481
C 0.0518 -3.2160 -0.3293
H 0.3568 5.2012 0.5405
O 1.8967 -0.5189 0.7528
H 1.3448 1.5538 -0.5859
H 0.9032 -2.6445 1.5589
C 0.8483 -0.9379 0.3142
C 0.2414 -2.2406 0.7940
H -1.2155 -4.3420 -1.5804
O -0.9515 1.0446 1.3948
H 0.8470 3.8996 -0.6698
C 0.2822 1.3098 -0.6238
H -2.0522 -3.3010 -0.3021
H 0.4933 -0.5254 -1.7291
H -0.9562 -0.4612 -0.7427
C -1.1338 -3.6406 -0.7629
H -0.8054 3.5203 1.9011

Rotational constants (GHz): 2.592, 0.516, 0.500

## COCC1=CC1, C5H8O

14
COCC1=CC1
C 0.7033 0.4679 -0.0235
O -1.5368 0.1350 0.8231
H -0.7919 1.9181 0.2629
H -1.0896 0.8128 -1.0781
C -0.7176 0.8758 -0.0470
H 2.5796 1.6614 -0.3323
C -1.7475 -1.1837 0.3640
H 2.0333 -1.0191 1.0913
H -2.3953 -1.6717 1.0854
C 1.6770 -0.2504 0.4336
H 2.2760 0.4154 -1.6295
C 2.0558 0.7551 -0.6218
H -2.2370 -1.1802 -0.6149
H -0.8094 -1.7366 0.2869

Rotational constants (GHz): 8.910, 2.170, 1.932

## CC(=O)CC/N=C/CCO, C7H13NO2

23
CC(=O)CC/N=C/CCO
H -1.6889 -2.0259 -2.2295
C 0.9231 1.2270 1.5572
H -0.2265 2.2500 -0.6807
C -0.5485 1.4937 1.3066
H 0.7685 1.2143 3.6971
C -0.8905 1.5454 -0.1717
C 0.1157 0.0092 -1.6030
H -1.1492 0.7357 1.8121
H 0.3912 -1.2171 -3.3052
O 1.7608 1.4603 0.7134
H 2.3560 0.7040 3.0541
H 1.3291 -1.6870 -1.9033
H -0.7827 2.4494 1.7846
C 1.2815 0.6673 2.9062
H -1.9196 1.8830 -0.2909
O -0.7751 -2.6050 -0.4652
C -0.7168 -2.3621 -1.8563
H 0.7824 0.8196 -1.9131
C 0.3427 -1.3357 -2.2190
H -0.4852 -3.3133 -2.3318
N -0.7881 0.2076 -0.7320
H 0.9412 -0.3682 2.9563
H -1.0212 -1.7522 -0.0859

Rotational constants (GHz): 2.066, 0.711, 0.665

## CC(=O)CC/N=C\CCO, C7H13NO2

23
CC(=O)CC/N=C\CCO
C 1.2996 0.0448 0.4292
H 2.1283 1.2965 -1.1152
H -1.2693 -1.2099 -0.1312
C -1.9223 -1.2197 1.7214
O -1.4733 -1.8630 0.5524
C -0.4845 0.8514 1.7544
H 0.6399 2.0650 -3.0942
H -2.2857 -2.0074 2.3792
C 0.5876 0.9885 -3.2620
C 1.6408 0.3248 -1.0224
H -1.1233 1.6922 2.0239
H -2.7634 -0.5507 1.5104
H 0.8687 -0.9517 0.5282
C -0.8126 -0.4472 2.4400
H 0.0601 -1.0924 2.5282
C 0.4344 0.3043 -1.9328
H -0.2588 0.7600 -3.9014
H 2.3431 -0.4206 -1.4079
O -0.6073 -0.2362 -1.6201
H -1.1561 -0.2090 3.4488
N 0.4156 1.1074 0.8943
H 2.2184 0.0820 1.0183
H 1.5198 0.6909 -3.7415

Rotational constants (GHz): 2.168, 0.830, 0.688